## Computed acidities of NCCN=CCC(=O)O (gas phase, 298.15 K, machine-learned potential, ±0.02 eV)

ion formed: atom | deprotonation enthalpy (eV)
NCCN=C[CH-]C(=O)O: C | 14.738
NCCN=CCC(=O)[O-]: O | 14.745